## Computed bond dissociation enthalpy by substituent (isolated molecules, 298.15 K, ±0.02 eV)

substituent	molecule	product	bond dissociation enthalpy (eV)
ethynyl	C#CCC(=S)OCO	C#CCC([O])=S + [CH2]O	2.886
propargyl	C#CCCC(=S)OCO	C#CCCC([O])=S + [CH2]O	2.948
cyano	N#CCC(=S)OCO	N#CCC([O])=S + [CH2]O	2.956
H	CC(=S)OCO	CC([O])=S + [CH2]O	2.959
methoxymethyl	COCCC(=S)OCO	COCCC([O])=S + [CH2]O	2.961
acetyl	CC(=O)CC(=S)OCO	CC(=O)CC([O])=S + [CH2]O	2.978